Vibrations, computed (gas phase, harmonic):

NS(=O)(=O)[C@@H]1C[C@](S)(NC(=O)CCl)C[C@@H](Cl)[C@H]2CCC[C@@H]21, C12H20Cl2N2O3S2:

Vibrational wavenumbers, cm⁻¹: 27, 48, 63, 74, 78, 100, 106, 121, 139, 157, 165, 171, 178, 200, 220, 242, 260, 271, 288, 298, 326, 368, 388, 398, 410, 420, 435, 455, 478, 493, 514, 534, 549, 593, 600, 615, 624, 638, 654, 700, 722, 782, 793, 795, 868, 877, 897, 908, 917, 937, 939, 949, 968, 979, 1000, 1029, 1050, 1062, 1090, 1094, 1096, 1108, 1128, 1165, 1177, 1180, 1194, 1204, 1205, 1239, 1250, 1277, 1286, 1288, 1297, 1308, 1320, 1331, 1338, 1342, 1347, 1361, 1367, 1385, 1390, 1395, 1412, 1420, 1459, 1474, 1490, 1498, 1498, 1514, 1566, 1592, 1729, 2670, 3010, 3031, 3044, 3055, 3056, 3058, 3066, 3078, 3079, 3082, 3101, 3109, 3111, 3121, 3142, 3174, 3535, 3591, 3650
Zero-point energy: 864.0 kJ/mol
Entropy at 298.15 K (vibrations below 60 cm^-1 counted as 60): 636.4 J/(mol K)
Rotational constants (GHz): 0.310, 0.163, 0.125

NS(=O)(=O)[C@@H]1C[C@](S)(NC(=O)CCl)C[C@H](Cl)[C@@H]2CCC[C@@H]21, C12H20Cl2N2O3S2:

Vibrational wavenumbers, cm⁻¹: 25, 41, 56, 64, 76, 90, 93, 104, 134, 139, 149, 166, 183, 198, 215, 224, 228, 268, 274, 302, 330, 346, 355, 385, 401, 406, 417, 465, 470, 475, 504, 545, 568, 592, 603, 615, 622, 664, 685, 726, 764, 774, 797, 806, 830, 844, 871, 898, 916, 918, 930, 939, 955, 981, 1009, 1033, 1039, 1057, 1075, 1084, 1094, 1107, 1155, 1161, 1182, 1202, 1205, 1205, 1229, 1238, 1252, 1270, 1275, 1288, 1289, 1296, 1308, 1323, 1326, 1337, 1346, 1351, 1377, 1384, 1398, 1402, 1410, 1418, 1460, 1482, 1488, 1492, 1503, 1521, 1567, 1591, 1724, 2693, 3014, 3037, 3038, 3047, 3055, 3072, 3078, 3083, 3088, 3091, 3095, 3108, 3116, 3133, 3138, 3173, 3544, 3590, 3660
Zero-point energy: 862.7 kJ/mol
Entropy at 298.15 K (vibrations below 60 cm^-1 counted as 60): 646.2 J/(mol K)
Rotational constants (GHz): 0.297, 0.182, 0.140

NS(=O)(=O)[C@@H]1C[C@@H](SCc2nnn[nH]2)[C@H]2O[C@@H](F)C[C@@H]21, C9H14FN5O3S2:

Vibrational wavenumbers, cm⁻¹: 23, 45, 59, 67, 79, 98, 110, 131, 141, 156, 164, 205, 224, 260, 267, 306, 332, 356, 402, 403, 431, 457, 486, 524, 551, 596, 625, 658, 661, 692, 702, 712, 752, 760, 769, 784, 790, 859, 889, 894, 908, 935, 941, 976, 1006, 1008, 1036, 1045, 1075, 1079, 1086, 1094, 1111, 1136, 1152, 1162, 1173, 1184, 1186, 1219, 1229, 1258, 1274, 1278, 1282, 1301, 1309, 1320, 1340, 1364, 1383, 1385, 1400, 1408, 1422, 1429, 1461, 1482, 1483, 1491, 1594, 1596, 3033, 3047, 3077, 3082, 3086, 3094, 3108, 3130, 3135, 3151, 3157, 3537, 3576, 3650
Zero-point energy: 683.6 kJ/mol
Entropy at 298.15 K (vibrations below 60 cm^-1 counted as 60): 581.8 J/(mol K)
Rotational constants (GHz): 0.710, 0.161, 0.142

NS(=O)(=O)[C@@H]1C[C@@H](SCc2nnn[nH]2)[C@H]2O[C@H](F)C[C@@H]21, C9H14FN5O3S2:

Vibrational wavenumbers, cm⁻¹: 23, 51, 56, 63, 82, 100, 109, 128, 130, 156, 179, 203, 218, 261, 273, 325, 331, 362, 387, 406, 435, 478, 483, 523, 562, 615, 628, 635, 654, 686, 699, 707, 730, 767, 774, 781, 798, 864, 885, 900, 915, 932, 945, 1005, 1009, 1018, 1023, 1070, 1080, 1080, 1084, 1089, 1113, 1127, 1153, 1170, 1177, 1186, 1190, 1223, 1227, 1260, 1264, 1278, 1282, 1300, 1314, 1320, 1342, 1368, 1372, 1391, 1402, 1405, 1415, 1426, 1465, 1478, 1483, 1498, 1588, 1593, 3031, 3050, 3077, 3091, 3091, 3097, 3109, 3118, 3130, 3153, 3154, 3538, 3573, 3651
Zero-point energy: 684.1 kJ/mol
Entropy at 298.15 K (vibrations below 60 cm^-1 counted as 60): 581.6 J/(mol K)
Rotational constants (GHz): 0.507, 0.187, 0.167

NS(=O)(=O)[C@@H]1C[C@@H]1C(=O)Nc1nc2ccccc2o1, C11H11N3O4S:

Vibrational wavenumbers, cm⁻¹: 13, 30, 66, 78, 96, 155, 178, 186, 221, 253, 264, 293, 345, 352, 364, 394, 430, 434, 461, 482, 509, 548, 572, 585, 616, 632, 633, 661, 715, 724, 736, 758, 768, 790, 803, 851, 866, 888, 895, 918, 944, 948, 973, 991, 1021, 1043, 1067, 1082, 1113, 1123, 1125, 1131, 1167, 1187, 1200, 1217, 1249, 1274, 1291, 1315, 1347, 1374, 1417, 1454, 1493, 1496, 1510, 1538, 1599, 1633, 1668, 1687, 1745, 3155, 3190, 3193, 3206, 3218, 3224, 3229, 3253, 3492, 3602, 3637
Zero-point energy: 588.5 kJ/mol
Entropy at 298.15 K (vibrations below 60 cm^-1 counted as 60): 529.2 J/(mol K)
Rotational constants (GHz): 0.790, 0.187, 0.177

NS(=O)(=O)[C@@H]1C[C@@H]1CCO, C5H11NO3S:

Vibrational wavenumbers, cm⁻¹: 100, 118, 155, 175, 194, 234, 285, 336, 372, 398, 446, 462, 497, 533, 547, 596, 670, 737, 760, 851, 878, 898, 936, 974, 985, 1060, 1078, 1099, 1118, 1125, 1134, 1152, 1195, 1220, 1255, 1300, 1353, 1366, 1396, 1408, 1444, 1446, 1483, 1498, 1523, 1593, 3027, 3044, 3086, 3106, 3144, 3148, 3175, 3244, 3457, 3633, 3766
Zero-point energy: 455.9 kJ/mol
Entropy at 298.15 K (vibrations below 60 cm^-1 counted as 60): 408.4 J/(mol K)
Rotational constants (GHz): 1.742, 1.051, 0.789